Proton affinities, computed (gas phase, 298.15 K, machine-learned potential, ±1.9 kJ/mol):

**CCOCC(C)C**

ion formed: atom; proton affinity (kJ/mol)
- CC[OH+]CC(C)C: O; 835

**OCCc1ccc[nH]1**

- [OH2+]CCc1ccc[nH]1: O; 823

**O=CN1CCC(S)C1**

- [OH+]=CN1CCC(S)C1: O; 899

**O=C1CCCCN1CO**

- OCN1CCCCC1=[OH+]: O; 909